Isomers (calculated, isolated molecules, 298.15 K)

C11H12BN3O3 (±0.8 kcal/mol):

isomer	enthalpy above the lowest of these (kcal/mol)
CC(=O)Nc1cncc2cnc(B(O)O)c(C)c12	0.0
Cc1cc(C(=O)c2cc(CB(O)O)n[nH]2)ccn1	13.8

C10H9NO4S (±0.7 kcal/mol):

isomer	enthalpy above the lowest of these (kcal/mol)
COC(=O)c1sc(C#N)cc1CCC(=O)O	0.0
CS(=O)(=O)c1cc(Oc2ccccc2)on1	67.8
CC(=O)c1c(S(N)(=O)=O)oc2ccccc12	23.7

C5H10N2O2 (±0.19 kcal/mol):

isomer	enthalpy above the lowest of these (kcal/mol)
COC[C@H]1NC(=O)[C@H]1N	0.0
COC[C@H]1NC(=O)[C@@H]1N	1.0

C14H22N2OS (±0.3 kcal/mol):

isomer	enthalpy above the lowest of these (kcal/mol)
C(#CN1CCCOC1)[C@H]1CC[C@@H]2CSCN[C@@H]2C1	2.2
C(#CN1CCCOC1)[C@H]1CC[C@H]2CSCN[C@@H]2C1	0.4
C(#CN1CCCOC1)[C@H]1CC[C@@H]2CSCN[C@H]2C1	0.0
C(#CN1CCCOC1)[C@H]1CC[C@H]2CSCN[C@H]2C1	4.6

C16H13N3O3S (±1 kcal/mol):

isomer	enthalpy above the lowest of these (kcal/mol)
NS(=O)(=O)c1cc(C(=O)Nc2ccc3ccccc3c2)ccn1	0.0
CC(=O)c1cc2cccc(S(=O)(=O)Nc3ccccc3)c2nn1	35.0

C7H12N2O (±0.5 kcal/mol):

isomer	enthalpy above the lowest of these (kcal/mol)
C=CCN(C)/C=C/C(N)=O	0.0
CN(/C=C/CC#N)CCO	12.7
COCN(C)/C=C/CC#N	18.3
COCCN(C)/C=C/C#N	17.9

C4H7F3N2O2S (±0.5 kcal/mol):

isomer	enthalpy above the lowest of these (kcal/mol)
COCNC(=S)NOC(F)(F)F	12.5
OCCNC(=S)NOC(F)(F)F	4.0
O=S(=O)(NC(F)(F)F)[C@H]1CCN1	0.0

C6H7F3O2 (±0.2 kcal/mol):

isomer	enthalpy above the lowest of these (kcal/mol)
O=C(/C=C\CC(F)(F)F)CO	0.4
O=C(/C=C/CC(F)(F)F)CO	0.0